**Calculated isomers of C10H13N (gas phase, 298.15 K, from a machine-learned potential, ±0.9 kJ/mol)**

isomer: enthalpy above the lowest of these (kJ/mol)
- C=C[C@H]1C=CCC[C@H]1CC#N: 3
- C=C[C@H]1C=CCC[C@@H]1CC#N: 0